# Enthalpies of isomers, calculated (isolated molecules, 298.15 K)

## C10H15N (±0.2 kcal/mol)

isomer	ΔH relative to the lowest isomer listed (kcal/mol)
N#CC[C@@H]1CC[C@@H](C2CC2)C1	0.0
N#CC[C@@H]1CC[C@H](C2CC2)C1	0.5

## C11H20N2O (±0.2 kcal/mol)

isomer	ΔH relative to the lowest isomer listed (kcal/mol)
CC(=O)N[C@@H]1CC[C@@H](C2CC2)C[C@@H]1N	0.0
CC(=O)N[C@@H]1CC[C@@H](C2CC2)C[C@H]1N	0.2
CC(=O)N[C@@H]1CC[C@H](C2CC2)C[C@@H]1N	2.9
CC(=O)N[C@@H]1CC[C@H](C2CC2)C[C@H]1N	3.1

## C8H13NSi (±0.5 kcal/mol)

isomer	ΔH relative to the lowest isomer listed (kcal/mol)
NC[SiH2]Cc1ccccc1	0.0
Nc1ccc(CC[SiH3])cc1	0.4
[SiH3]CCCc1ccncc1	6.5
C=C[C@@H](C#CC)N/C=C/[SiH3]	70.7

## C11H13NO4S (±0.7 kcal/mol)

isomer	ΔH relative to the lowest isomer listed (kcal/mol)
CS(=O)(=O)[C@@H]1COC(=O)[C@H]1c1ccc(N)cc1	0.0
C=Cc1cccc(S(=O)(=O)NCOC(C)=O)c1	10.8
CNS(=O)(=O)[C@@H]1Cc2ccc(C(C)=O)cc2O1	13.8

## C8H13N3O (±0.5 kcal/mol)

isomer	ΔH relative to the lowest isomer listed (kcal/mol)
Cc1ccnc(N(N)CCO)c1	0.0
C[C@@H](c1conn1)[C@H]1CCCN1	21.1
c1onnc1CC[C@@H]1CCCN1	22.7

## C16H27N3OSi (±0.3 kcal/mol)

isomer	ΔH relative to the lowest isomer listed (kcal/mol)
CN(C)[C@@H]1CN[C@@H]([Si](C)(C)C)[C@@H]1NC(=O)c1ccccc1	0.0
CN(C)[C@@H]1CN[C@H]([Si](C)(C)C)[C@@H]1NC(=O)c1ccccc1	0.4
CN(C)[C@@H]1CN[C@@H]([Si](C)(C)C)[C@H]1NC(=O)c1ccccc1	0.7
CN(C)[C@@H]1CN[C@H]([Si](C)(C)C)[C@H]1NC(=O)c1ccccc1	1.0